# Deprotonation enthalpies of CC(C)COC(=O)C(O)C(N)=O, calculated (isolated molecules, 298.15 K, machine-learned potential, ±2 kJ/mol)

| ion formed | atom | deprotonation enthalpy (kJ/mol) |
| --- | --- | --- |
| CC(C)COC(=O)[C-](O)C(N)=O | C | 1445.8 |
| CC(C)COC(=O)C(O)C([NH-])=O | N | 1446.3 |
| CC(C)COC(=O)C([O-])C(N)=O | O | 1484.0 |